Enthalpies of isomers, calculated (isolated molecules, 298.15 K, ±0.009 eV):

**C6H10FNO**

| isomer | ΔH relative to the lowest isomer listed (eV) |
| --- | --- |
| N[C@H]1C[C@H](F)CCC1=O | 0.000 |
| N[C@H]1C[C@@H](F)CCC1=O | 0.044 |

**C12H18**

| isomer | ΔH relative to the lowest isomer listed (eV) |
| --- | --- |
| C=C(C)[C@H]1C=CCC[C@@H]1C(=C)C | 0.000 |
| C=C(C)[C@@H]1C=CCC[C@@H]1C(=C)C | 0.079 |